Isomers (calculated, isolated molecules, 298.15 K):

**C6H8O6 (±0.5 kcal/mol)**

| isomer | relative enthalpy (kcal/mol) |
| --- | --- |
| CC(=O)COC(=O)OCC(=O)O | 0.0 |
| CC(=O)[C@@H](O)C(=O)OCC(=O)O | 1.8 |
| CC(=O)COC(=O)[C@@H](O)C(=O)O | 4.4 |
| CC(=O)O[C@@H](O)C(=O)OCC=O | 13.8 |
| CC(=O)OCOC(=O)[C@@H](O)C=O | 14.8 |
| COC(=O)COC(=O)[C@@H](O)C=O | 20.5 |
| COC(=O)[C@@H](O)C(=O)OCC=O | 22.1 |
| O=C(O)COC(=O)OC[C@@H]1CO1 | 29.5 |

**C8H10N2 (±0.5 kcal/mol)**

| isomer | relative enthalpy (kcal/mol) |
| --- | --- |
| c1cnc2c(c1)CCNC2 | 0.0 |
| c1cc2c(nn1)CCCC2 | 13.4 |
| C#Cn1cnc(C)c1CC | 41.8 |

**C9H14O5S (±0.2 kcal/mol)**

| isomer | relative enthalpy (kcal/mol) |
| --- | --- |
| CC(=O)O[C@@H]1C[C@H](S(C)(=O)=O)CCC1=O | 0.0 |
| CC(=O)O[C@@H]1C[C@@H](S(C)(=O)=O)CCC1=O | 0.7 |

**C11H11NO4 (±0.7 kcal/mol)**

| isomer | relative enthalpy (kcal/mol) |
| --- | --- |
| CCOc1c(N)ccc(C#CO)c1C(=O)O | 0.0 |
| O=C(O)[C@@H]1CC[C@@H](OC#Cc2cocn2)C1 | 8.9 |
| C#Cc1cc(NC(=O)CC(=O)COC)co1 | 20.7 |
| O=C(Oc1ccccc1)[C@@H]1O[C@H]2CON[C@H]21 | 23.2 |

**C6H9FO4 (±0.5 kcal/mol)**

| isomer | relative enthalpy (kcal/mol) |
| --- | --- |
| CC(=O)OC[C@@H](CF)C(=O)O | 0.0 |
| COC(=O)[C@@H](CCF)C(=O)O | 3.3 |

**C13H14O (±0.2 kcal/mol)**

| isomer | relative enthalpy (kcal/mol) |
| --- | --- |
| C=C(/C=C/C1CC1)Oc1ccccc1 | 0.0 |
| C=C(/C=C\C1CC1)Oc1ccccc1 | 2.6 |